Computed electron affinities of radicals (isolated molecules, 298.15 K, ±2 kJ/mol)

radical: anion; electron affinity (kJ/mol)
COC(=O)[C]1CCCC1P(C)(C)=O: COC(=O)[C-]1CCCC1P(C)(C)=O; 176.7
CC(C)c1cccc(C=C[CH]C#N)c1: CC(C)c1cccc(C=C[CH-]C#N)c1; 190.5
C#CC1[CH]C(=O)N(S)C1: C#CC1[CH-]C(=O)N(S)C1; 199.3
[CH2]C(=O)c1cc(C)on1: [CH2-]C(=O)c1cc(C)on1; 205.3
C#CC1CC(=O)N([S])C1: C#CC1CC(=O)N([S-])C1; 214.3
CSc1cccc(S(=O)(=O)N[CH]C(C)=O)c1: CSc1cccc(S(=O)(=O)N[CH-]C(C)=O)c1; 225.2
O=C([CH]Cl)C=CCCl: O=C(C=CCCl)[CH-]Cl; 236.2
[CH2]C(=O)NCNC(=O)C(CCC)C(=O)O: [CH2-]C(=O)NCNC(=O)C(CCC)C(=O)O; 237.7
CCC[C](C(=O)O)C(=O)NCNC(C)=O: CCC[C-](C(=O)O)C(=O)NCNC(C)=O; 266.0
[CH2]C(=O)CNS(=O)(=O)c1cccc(SC)c1: [CH2-]C(=O)CNS(=O)(=O)c1cccc(SC)c1; 267.1
O=C([CH]S)C=CCC(=O)O: O=C(C=CCC(=O)O)[CH-]S; 271.2
O=C(O)[CH]C=CC(=O)CS: O=C(O)[CH-]C=CC(=O)CS; 281.3
O=C(O)CC=CC(=O)C[S]: O=C(O)CC=CC(=O)C[S-]; 300.3
[C]#CC1CC(=O)N(S)C1: [C-]#CC1CC(=O)N(S)C1; 329.2
CSc1cccc(S(=O)(=O)[N]CC(C)=O)c1: CSc1cccc(S(=O)(=O)[N-]CC(C)=O)c1; 340.3
[NH]C(=O)c1ccnc(F)c1: [NH-]C(=O)c1ccnc(F)c1; 341.2
CCCC(C(=O)O)C(=O)NC[N]C(C)=O: CCCC(C(=O)O)C(=O)NC[N-]C(C)=O; 354.9
[O]C(=O)CC=CC(=O)CS: O=C([O-])CC=CC(=O)CS; 389.7
CCCC(C([O])=O)C(=O)NCNC(C)=O: CCCC(C(=O)[O-])C(=O)NCNC(C)=O; 409.0